**Calculated conformers (gas phase, atoms numbered as in the SMILES, hydrogens last, machine-learned potential, ±0.4 kJ/mol)**

C/C(N)=C/N:

{"conformer": "1", "shape": "C1-C2-N3-H9 -157°; C2-C4-N5-H12 -173°", "delta_e_kj_per_mol": 0.00}
{"conformer": "2", "shape": "C1-C2-N3-H9 161°; C2-C4-N5-H12 143°", "delta_e_kj_per_mol": 8.45}

13
C/C(N)=C/N conformer 1, 0.00 kJ/mol
C -1.611 0.600 0.373
C -0.315 -0.035 -0.002
N -0.398 -1.165 -0.831
C 0.876 0.469 0.341
N 2.078 -0.171 -0.078
H -2.169 0.900 -0.516
H -2.237 -0.097 0.934
H -1.445 1.481 0.988
H 0.426 -1.746 -0.751
H -1.233 -1.708 -0.671
H 0.941 1.361 0.946
H 2.892 0.241 0.348
H 2.195 -0.129 -1.081

13
C/C(N)=C/N conformer 2, 8.45 kJ/mol
C -1.717 0.073 0.313
C -0.276 0.098 -0.078
N 0.061 1.128 -0.984
C 0.589 -0.841 0.324
N 1.933 -0.962 -0.094
H -1.923 -0.767 0.972
H -2.355 -0.011 -0.568
H -1.996 0.991 0.835
H 1.045 1.344 -1.023
H -0.453 1.977 -0.799
H 0.238 -1.644 0.953
H 2.540 -1.260 0.654
H 2.313 -0.124 -0.506

C/C(O)=C/C(C)C:

{"conformer": "1", "shape": "C1-C2-O3-H11 180°; C2-C4-C5-C6 119°", "delta_e_kj_per_mol": 0.00}
{"conformer": "2", "shape": "C1-C2-O3-H11 -1°; C2-C4-C5-C6 118°", "delta_e_kj_per_mol": 4.05}
{"conformer": "3", "shape": "C1-C2-O3-H11 180°; C2-C4-C5-C6 64°", "delta_e_kj_per_mol": 10.01}
{"conformer": "4", "shape": "C1-C2-O3-H11 -177°; C2-C4-C5-C6 -47°", "delta_e_kj_per_mol": 11.37}
{"conformer": "5", "shape": "C1-C2-O3-H11 -4°; C2-C4-C5-C6 -15°", "delta_e_kj_per_mol": 15.70}

19
C/C(O)=C/C(C)C conformer 1, 0.00 kJ/mol
C 0.195 0.656 -2.813
C -0.272 0.041 -1.540
O -1.329 -0.800 -1.770
C 0.263 0.275 -0.337
C -0.167 -0.311 0.975
C 0.969 -1.119 1.601
C -0.628 0.789 1.929
H -0.620 1.205 -3.285
H 0.514 -0.119 -3.510
H 1.023 1.334 -2.631
H -1.606 -1.187 -0.936
H 1.097 0.966 -0.302
H -1.012 -0.993 0.826
H 1.836 -0.477 1.768
H 1.278 -1.935 0.950
H 0.669 -1.535 2.563
H 0.184 1.496 2.105
H -0.926 0.373 2.892
H -1.470 1.342 1.514

19
C/C(O)=C/C(C)C conformer 2, 4.05 kJ/mol
C -2.098 1.652 0.873
C -1.042 1.033 0.020
O -0.917 1.569 -1.241
C -0.245 0.032 0.397
C 0.822 -0.594 -0.449
C 2.192 -0.408 0.200
C 0.533 -2.078 -0.666
H -1.907 2.719 1.006
H -2.125 1.184 1.853
H -3.082 1.543 0.412
H -1.575 2.257 -1.349
H -0.380 -0.355 1.400
H 0.825 -0.093 -1.418
H 2.209 -0.869 1.190
H 2.975 -0.874 -0.399
H 2.430 0.648 0.317
H -0.430 -2.223 -1.153
H 1.305 -2.538 -1.283
H 0.511 -2.605 0.290

19
C/C(O)=C/C(C)C conformer 3, 10.01 kJ/mol
C -2.425 1.344 -0.509
C -1.262 0.474 -0.179
O -1.689 -0.744 0.279
C 0.021 0.832 -0.311
C 1.237 -0.008 0.006
C 1.346 -1.253 -0.879
C 1.342 -0.368 1.490
H -3.044 0.870 -1.270
H -3.046 1.491 0.375
H -2.091 2.311 -0.873
H -0.926 -1.288 0.484
H 0.191 1.832 -0.686
H 2.106 0.612 -0.225
H 0.526 -1.955 -0.713
H 1.327 -0.980 -1.932
H 2.275 -1.787 -0.676
H 0.524 -1.012 1.821
H 1.314 0.528 2.107
H 2.273 -0.899 1.691

19
C/C(O)=C/C(C)C conformer 4, 11.37 kJ/mol
C 2.448 0.752 1.207
C 1.132 0.588 0.529
O 0.799 1.727 -0.154
C 0.385 -0.521 0.582
C -0.938 -0.788 -0.098
C -1.975 0.332 0.028
C -0.741 -1.172 -1.566
H 3.219 0.992 0.475
H 2.726 -0.157 1.732
H 2.404 1.576 1.919
H -0.072 1.616 -0.541
H 0.808 -1.339 1.150
H -1.364 -1.655 0.411
H -1.808 1.146 -0.684
H -2.968 -0.055 -0.202
H -1.992 0.754 1.031
H -0.075 -2.028 -1.661
H -1.693 -1.424 -2.036
H -0.296 -0.345 -2.122

C/C(O)=C\C(C)C:

{"conformer": "1", "shape": "C1-C2-O3-H11 -180°; C2-C4-C5-C6 122°", "delta_e_kj_per_mol": 0.00}
{"conformer": "2", "shape": "C1-C2-O3-H11 -179°; C2-C4-C5-C6 133°", "delta_e_kj_per_mol": 0.36}
{"conformer": "3", "shape": "C1-C2-O3-H11 2°; C2-C4-C5-C6 118°", "delta_e_kj_per_mol": 6.94}
{"conformer": "4", "shape": "C1-C2-O3-H11 179°; C2-C4-C5-C6 64°", "delta_e_kj_per_mol": 12.55}
{"conformer": "5", "shape": "C1-C2-O3-H11 1°; C2-C4-C5-C6 64°", "delta_e_kj_per_mol": 19.75}

19
C/C(O)=C\C(C)C conformer 1, 0.00 kJ/mol
C 0.428 2.388 -0.195
C -0.708 1.494 0.167
O -1.818 2.251 0.459
C -0.720 0.159 0.219
C 0.416 -0.776 -0.075
C 0.708 -1.657 1.138
C 0.097 -1.642 -1.293
H 0.152 3.002 -1.052
H 1.325 1.828 -0.437
H 0.643 3.062 0.634
H -2.537 1.659 0.692
H -1.655 -0.323 0.502
H 1.312 -0.193 -0.296
H 0.960 -1.056 2.010
H 1.534 -2.340 0.935
H -0.169 -2.259 1.386
H -0.809 -2.224 -1.114
H -0.067 -1.030 -2.179
H 0.908 -2.341 -1.499

19
C/C(O)=C\C(C)C conformer 2, 0.36 kJ/mol
C -0.807 2.232 0.467
C -0.073 1.537 -0.628
O 0.264 2.438 -1.608
C 0.248 0.242 -0.703
C -0.066 -0.830 0.300
C -0.638 -2.059 -0.403
C 1.178 -1.211 1.102
H -1.061 1.556 1.276
H -1.720 2.680 0.076
H -0.191 3.039 0.862
H 0.719 1.967 -2.311
H 0.809 -0.086 -1.576
H -0.820 -0.459 0.996
H 0.087 -2.459 -1.115
H -1.547 -1.813 -0.951
H -0.870 -2.845 0.315
H 1.972 -1.550 0.435
H 1.556 -0.359 1.666
H 0.958 -2.019 1.800

19
C/C(O)=C\C(C)C conformer 3, 6.94 kJ/mol
C 1.550 0.802 -1.574
C 0.890 -0.499 -1.255
O 1.251 -1.538 -2.085
C 0.010 -0.752 -0.285
C -0.531 0.215 0.725
C -2.046 0.353 0.575
C -0.183 -0.241 2.141
H 2.635 0.701 -1.508
H 1.243 1.592 -0.897
H 1.303 1.109 -2.592
H 1.906 -1.223 -2.708
H -0.357 -1.772 -0.218
H -0.084 1.197 0.566
H -2.312 0.713 -0.418
H -2.449 1.044 1.315
H -2.529 -0.615 0.721
H -0.612 -1.225 2.337
H 0.895 -0.314 2.277
H -0.581 0.452 2.882

19
C/C(O)=C\C(C)C conformer 4, 12.55 kJ/mol
C 1.293 -1.023 1.146
C 0.206 -0.079 1.532
O 0.171 0.038 2.901
C -0.639 0.590 0.740
C -0.719 0.563 -0.772
C -1.107 -0.807 -1.330
C 0.537 1.106 -1.453
H 2.249 -0.643 1.504
H 1.124 -1.988 1.623
H 1.348 -1.164 0.074
H -0.524 0.657 3.137
H -1.359 1.232 1.240
H -1.532 1.245 -1.032
H -2.026 -1.167 -0.870
H -1.262 -0.748 -2.408
H -0.331 -1.548 -1.146
H 1.404 0.477 -1.255
H 0.769 2.110 -1.097
H 0.397 1.150 -2.534